Computed bond strengths (gas phase, 298.15 K, some bonds left out, machine-learned potential, ±0.5 kcal/mol)

CP(C)CC(=O)ON=CC(F)(F)F:

bond: radicals formed; bond dissociation enthalpy (kcal/mol)
- C-F: CP(C)CC(=O)ON=C[C](F)F + fluorine atom, [F]; 113.7
- C-H: CP(C)CC(=O)ON=[C]C(F)(F)F + hydrogen atom, [H]; 107.2
- C-C: [CH]=NOC(=O)CP(C)C + F[C](F)F; 97.9
- C-H: [CH2]P(C)CC(=O)ON=CC(F)(F)F + hydrogen atom, [H]; 97.9
- C-H: CP(C)[CH]C(=O)ON=CC(F)(F)F + hydrogen atom, [H]; 90.3
- C-C: [CH2]P(C)C + O=[C]ON=CC(F)(F)F; 89.3
- C-P: methyl radical, [CH3] + C[P]CC(=O)ON=CC(F)(F)F; 75.2
- C-O: CP(C)C[C]=O + [O]N=CC(F)(F)F; 71.8
- C-P: C[P]C + [CH2]C(=O)ON=CC(F)(F)F; 71.1
- N-O: CP(C)CC([O])=O + [N]=CC(F)(F)F; 50.7

CC(=O)ON1CCN([N+](=O)[O-])CC1:

- C-H: [CH2]C(=O)ON1CCN([N+](=O)[O-])CC1 + hydrogen atom, [H]; 97.7
- C-H: CC(=O)ON1[CH]CN([N+](=O)[O-])CC1 + hydrogen atom, [H]; 95.8
- C-H: CC(=O)ON1C[CH]N([N+](=O)[O-])CC1 + hydrogen atom, [H]; 94.1
- C-C: methyl radical, [CH3] + O=[C]ON1CCN([N+](=O)[O-])CC1; 92.3
- C-O: acetyl radical, C[C]=O + [O]N1CCN([N+](=O)[O-])CC1; 66.4
- N-O: CC([O])=O + O=[N+]([O-])N1CC[N]CC1; 53.4
- N-N: CC(=O)ON1CC[N]CC1 + O=[N+][O-]; 47.2

Cc1cc2cccc(C=O)c2[nH]1:

- C-H: Cc1[c]c2cccc(C=O)c2[nH]1 + hydrogen atom, [H]; 120.1
- C-H: Cc1cc2cc[c]c(C=O)c2[nH]1 + hydrogen atom, [H]; 113.7
- C-H: Cc1cc2c[c]cc(C=O)c2[nH]1 + hydrogen atom, [H]; 113.4
- C-H: Cc1cc2[c]ccc(C=O)c2[nH]1 + hydrogen atom, [H]; 112.8
- C-C: methyl radical, [CH3] + O=Cc1cccc2c[c][nH]c12; 111.9
- C-C: Cc1cc2ccc[c]c2[nH]1 + formyl radical, [CH]=O; 105.6
- C-H: Cc1cc2cccc([C]=O)c2[nH]1 + hydrogen atom, [H]; 92.2
- C-H: [CH2]c1cc2cccc(C=O)c2[nH]1 + hydrogen atom, [H]; 87.3

c1cc2csnc2cn1:

- C-H: [c]1snc2cnccc12 + hydrogen atom, [H]; 117.9
- C-H: [c]1cncc2nscc12 + hydrogen atom, [H]; 113.3
- C-H: [c]1cc2csnc2cn1 + hydrogen atom, [H]; 109.6
- C-H: [c]1nccc2csnc12 + hydrogen atom, [H]; 106.6

Nc1cccc(C=CCF)c1:

- C-C: Nc1c[c]ccc1 + [CH]=CCF; 117.0
- C-H: Nc1[c]ccc(C=CCF)c1 + hydrogen atom, [H]; 113.5
- C-H: Nc1cc[c]c(C=CCF)c1 + hydrogen atom, [H]; 113.4
- C-H: Nc1[c]c(C=CCF)ccc1 + hydrogen atom, [H]; 112.9
- C-H: Nc1c[c]cc(C=CCF)c1 + hydrogen atom, [H]; 112.7
- C-H: Nc1cccc(C=[C]CF)c1 + hydrogen atom, [H]; 109.9
- C-N: amino radical, [NH2] + FCC=Cc1c[c]ccc1; 104.3
- C-H: Nc1cccc([C]=CCF)c1 + hydrogen atom, [H]; 104.2
- C-C: [CH]=Cc1cccc(N)c1 + [CH2]F; 102.3
- C-F: [CH2]C=Cc1cccc(N)c1 + fluorine atom, [F]; 92.9
- N-H: [NH]c1cccc(C=CCF)c1 + hydrogen atom, [H]; 91.2
- C-H: Nc1cccc(C=C[CH]F)c1 + hydrogen atom, [H]; 80.0

N=C(C[N+](=O)[O-])OCC=O:

- N-H: [N]=C(C[N+](=O)[O-])OCC=O + hydrogen atom, [H]; 101.8
- C-O: N=[C]C[N+](=O)[O-] + [O]CC=O; 99.1
- C-H: N=C([CH][N+](=O)[O-])OCC=O + hydrogen atom, [H]; 94.2
- C-C: N=[C]OCC=O + [CH2][N+](=O)[O-]; 91.8
- C-H: N=C(C[N+](=O)[O-])OC[C]=O + hydrogen atom, [H]; 89.8
- C-H: N=C(C[N+](=O)[O-])O[CH]C=O + hydrogen atom, [H]; 89.5
- C-C: [CH2]OC(=N)C[N+](=O)[O-] + formyl radical, [CH]=O; 81.6
- C-O: N=C([O])C[N+](=O)[O-] + [CH2]C=O; 72.8
- C-N: [CH2]C(=N)OCC=O + O=[N+][O-]; 50.9